Calculated conformers (gas phase, atoms numbered as in the SMILES, hydrogens last, ±0.4 kJ/mol)

**CC[C@H]1CC[C@H]2NCC[C@H](C(F)(F)F)C[C@@]2(C(=O)OC)C1**

conformer: shape | energy above the lowest (kJ/mol)
1: C1-C2-C3-C4 172°; C9-C10-C11-F12 51°; C15-C16-C17-O18 -101°; C16-C17-O19-C20 -177°; C2 on C3 equatorial; N7 on C6 axial; C15 on C16 equatorial; C17 on C16 axial | 0.00
2: C1-C2-C3-C4 63°; C9-C10-C11-F12 -69°; C15-C16-C17-O18 -99°; C16-C17-O19-C20 -177°; C2 on C3 equatorial; N7 on C6 axial; C15 on C16 equatorial; C17 on C16 axial | 0.33

**O=S(=O)(N[C@]12CCC[C@H]1CCCc1ccccc12)c1ncno1**

1: O1-S2-N4-C5 174°; S2-N4-C5-C6 -77°; O1-S2-C19-N20 -121° | 0.00
2: O1-S2-N4-C5 36°; S2-N4-C5-C6 -79°; O1-S2-C19-N20 -176° | 0.51
3: O1-S2-N4-C5 -38°; S2-N4-C5-C6 -172°; O1-S2-C19-N20 -3° | 10.23
4: O1-S2-N4-C5 177°; S2-N4-C5-C6 -69°; O1-S2-C19-N20 73° | 13.10
5: O1-S2-N4-C5 -31°; S2-N4-C5-C6 -57°; O1-S2-C19-N20 169° | 16.70

**O=S(=O)(N[C@]12CCC[C@@H]1CCCc1ccccc12)c1ncno1**

1: O1-S2-N4-C5 37°; S2-N4-C5-C6 -73°; O1-S2-C19-N20 176° | 0.00
2: O1-S2-N4-C5 176°; S2-N4-C5-C6 -72°; O1-S2-C19-N20 -112° | 14.25
3: O1-S2-N4-C5 41°; S2-N4-C5-C6 -67°; O1-S2-C19-N20 26° | 14.37
4: O1-S2-N4-C5 171°; S2-N4-C5-C6 -95°; O1-S2-C19-N20 -60° | 18.06

**C=C(C)[C@H](C)Cl**

1: C1-C2-C4-C5 -123° | 0.00
2: C1-C2-C4-C5 7° | 1.90

**CC(=O)N/C=C/C=N/C(F)F**

1: C1-C2-N4-C5 177°; C2-N4-C5-C6 -180°; C5-C6-C7-N8 -180°; C7-N8-C9-F10 9° | 0.00
2: C1-C2-N4-C5 0°; C2-N4-C5-C6 180°; C5-C6-C7-N8 -180°; C7-N8-C9-F10 -127° | 6.30
3: C1-C2-N4-C5 -179°; C2-N4-C5-C6 -180°; C5-C6-C7-N8 -180°; C7-N8-C9-F10 -59° | 7.26
4: C1-C2-N4-C5 176°; C2-N4-C5-C6 2°; C5-C6-C7-N8 180°; C7-N8-C9-F10 -127° | 10.34
5: C1-C2-N4-C5 -1°; C2-N4-C5-C6 -180°; C5-C6-C7-N8 180°; C7-N8-C9-F10 -58° | 12.94

**CC(=O)N/C=C/C=N\C(F)F**

1: C1-C2-N4-C5 -178°; C2-N4-C5-C6 -180°; C5-C6-C7-N8 178°; C7-N8-C9-F10 179° | 0.00
2: C1-C2-N4-C5 178°; C2-N4-C5-C6 -180°; C5-C6-C7-N8 -179°; C7-N8-C9-F10 -61° | 0.61
3: C1-C2-N4-C5 1°; C2-N4-C5-C6 179°; C5-C6-C7-N8 -179°; C7-N8-C9-F10 -177° | 6.28
4: C1-C2-N4-C5 177°; C2-N4-C5-C6 4°; C5-C6-C7-N8 178°; C7-N8-C9-F10 -175° | 7.78
5: C1-C2-N4-C5 178°; C2-N4-C5-C6 0°; C5-C6-C7-N8 -179°; C7-N8-C9-F10 -60° | 13.20